Geometry and vibrations, calculated (isolated molecules, Å, at the energy minimum):

CN[C@H]1CNCN[C@H]1/C=N/O, C6H14N4O:

Frequencies (harmonic, cm-1): 78, 93, 126, 149, 195, 216, 265, 287, 334, 361, 375, 396, 425, 435, 537, 559, 665, 734, 800, 834, 871, 894, 913, 948, 961, 991, 1009, 1027, 1104, 1117, 1129, 1140, 1144, 1184, 1192, 1216, 1259, 1281, 1290, 1310, 1332, 1363, 1382, 1396, 1427, 1440, 1458, 1473, 1498, 1507, 1508, 1515, 1520, 1534, 1704, 2936, 2949, 2960, 2961, 2999, 3080, 3099, 3100, 3124, 3129, 3480, 3528, 3543, 3844
Zero-point energy: 5.991 eV
Entropy at 298.15 K (vibrations below 60 cm^-1 counted as 60): 426.2 J/(mol K)
Rotational constants (GHz): 1.683, 0.791, 0.603

25
C6H14N4O
H 0.4394 -0.2243 3.1248
H 0.2050 -2.2449 -2.2870
H -0.1039 -2.9679 0.0280
H 1.6923 -0.7437 0.4781
C 0.3140 1.8150 -1.8446
C 0.0016 0.2683 2.2601
H 0.6012 1.1124 -2.6250
H -0.6974 2.1844 -2.0641
H 0.9994 2.6587 -1.8894
H -1.5907 0.7468 -0.0446
C 0.6997 -2.2948 -0.3070
N 0.3452 -1.5858 -1.5324
H -1.7207 -1.3953 -1.0322
C -0.6304 0.2407 -0.2225
H -1.1161 -0.2913 -2.2675
H -0.3364 2.9506 3.4699
H -1.0438 -1.2440 1.2636
C -0.8545 -0.7852 -1.3336
N 0.9567 -1.3755 0.7826
N -0.3234 1.4973 2.3016
O -0.0569 2.0380 3.5686
H 0.4214 1.8960 0.1777
H 1.5919 -2.8892 -0.4929
N 0.4334 1.1845 -0.5402
C -0.2267 -0.5506 1.0277

CN[C@H]1CNCN[C@@H]1/C=N/O, C6H14N4O:

Frequencies (harmonic, cm-1): 72, 79, 111, 146, 159, 237, 237, 248, 346, 355, 379, 398, 421, 480, 485, 500, 613, 716, 785, 805, 840, 885, 938, 961, 969, 994, 1014, 1054, 1063, 1125, 1131, 1137, 1168, 1190, 1194, 1206, 1243, 1281, 1311, 1320, 1335, 1366, 1382, 1397, 1410, 1441, 1461, 1483, 1485, 1497, 1503, 1506, 1517, 1534, 1703, 2919, 2968, 3012, 3033, 3047, 3085, 3105, 3118, 3128, 3129, 3491, 3514, 3539, 3845
Zero-point energy: 5.985 eV
Entropy at 298.15 K (vibrations below 60 cm^-1 counted as 60): 433.9 J/(mol K)
Rotational constants (GHz): 1.384, 0.855, 0.563

25
C6H14N4O
C -0.1632 0.5071 -0.9381
H -0.2680 -2.7946 1.6660
H -1.9827 -2.5026 1.8927
H -0.7997 -1.3945 2.6101
H 1.5700 -1.6787 1.0710
H -0.3058 -0.1883 -1.7740
H -1.9279 -0.6933 0.5102
H 2.1086 -0.1377 -2.2054
C 1.3400 -1.1298 0.1596
C 2.2139 0.5223 -1.3419
N 1.0028 1.3295 -1.2681
H 2.7495 0.2744 0.5997
N -2.0260 1.5888 0.1514
H 3.0598 1.1831 -1.5184
C -1.0240 -2.0148 1.7321
N 2.4934 -0.3094 -0.1871
O -3.0474 2.5278 -0.0513
C -1.3452 1.4274 -0.9112
N -1.0842 -1.2502 0.4928
H 0.1467 0.3445 1.1810
H 1.1142 2.0403 -0.5527
H -1.5751 1.9924 -1.8112
H 1.1885 -1.8658 -0.6352
H -3.4749 2.5610 0.8069
C 0.0366 -0.3392 0.3212

CN[C@H]1CNCN[C@@H]1/C=N\O, C6H14N4O:

Frequencies (harmonic, cm-1): 68, 89, 103, 166, 174, 193, 252, 272, 329, 352, 413, 425, 475, 521, 556, 578, 702, 705, 781, 809, 856, 864, 904, 911, 926, 952, 996, 1034, 1081, 1092, 1134, 1146, 1154, 1172, 1180, 1223, 1232, 1291, 1307, 1333, 1341, 1363, 1372, 1379, 1396, 1412, 1462, 1470, 1482, 1496, 1498, 1506, 1516, 1526, 1694, 2977, 2978, 3030, 3068, 3076, 3077, 3102, 3114, 3123, 3176, 3507, 3512, 3532, 3845
Zero-point energy: 6.000 eV
Entropy at 298.15 K (vibrations below 60 cm^-1 counted as 60): 428.2 J/(mol K)
Rotational constants (GHz): 1.345, 0.991, 0.708

25
C6H14N4O
C -1.5886 0.6655 0.4881
N 0.4156 0.2152 -2.9144
H 0.4761 -1.5044 -3.6267
O 0.5112 -1.1773 -2.7256
C -0.6133 -0.4422 0.0970
C 0.1625 -2.6111 0.8703
H -0.6186 -3.1689 0.3551
H 0.4302 -3.1604 1.7705
H 0.4154 1.9058 -1.8933
C 0.4861 0.8293 -1.7970
H 0.6689 2.8102 1.6693
H -0.8366 1.1461 2.3129
H 2.0665 1.5191 0.3060
N -1.0190 1.6201 1.4359
H 0.3366 -0.8333 1.8257
N -0.3499 -1.2998 1.2444
C 0.6858 0.1965 -0.4465
N 1.1776 1.1192 0.5762
H -0.0569 2.7912 0.0582
C 0.2123 2.1667 0.9201
H 1.4232 -0.5978 -0.5706
H -2.4803 0.2210 0.9249
H 1.0407 -2.5799 0.2133
H -1.0572 -1.0538 -0.6898
H -1.8881 1.2231 -0.4040